## Isomers of C13H14O2 (calculated, gas phase, 298.15 K, ±0.03 eV)

{"isomer": "C=CC(=O)CCC(=O)Cc1ccccc1", "relative_enthalpy_ev": 0.000}
{"isomer": "O=C(O)c1ccc(C2CC2)cc1C1CC1", "relative_enthalpy_ev": 0.415}
{"isomer": "COc1ccc(C2=CCC[C@H]2C=O)cc1", "relative_enthalpy_ev": 0.424}
{"isomer": "C#CC[C@H](CCc1ccccc1)C(=O)O", "relative_enthalpy_ev": 0.454}
{"isomer": "Cc1ccc(CC(=O)/C=C/[C@H]2CO2)cc1", "relative_enthalpy_ev": 1.135}
{"isomer": "C#CCC(=O)C[C@H](O)Cc1ccccc1", "relative_enthalpy_ev": 1.163}